Electron affinities of radicals (computed, isolated molecules, 298.15 K, machine-learned potential, ±0.5 kcal/mol)

radical: anion, electron affinity (kcal/mol)
- CC(C)(C)CNC(=O)[C](N)Cc1ccccc1: CC(C)(C)CNC(=O)[C-](N)Cc1ccccc1, 28.9
- CC(C)(C)CNC(=O)C([NH])Cc1ccccc1: CC(C)(C)CNC(=O)C([NH-])Cc1ccccc1, 41.7
- CS(=O)(=O)c1ccc([NH])[nH]1: CS(=O)(=O)c1ccc([NH-])[nH]1, 47.3
- [CH2]C(=O)Nc1ccc(N=[N+]=[N-])cc1: [CH2-]C(=O)Nc1ccc(N=[N+]=[N-])cc1, 48.4
- [CH2]S(=O)(=O)c1ccc(N)[nH]1: [CH2-]S(=O)(=O)c1ccc(N)[nH]1, 50.7
- CC([O])c1ccc(Cl)cc1: CC([O-])c1ccc(Cl)cc1, 56.2
- CS(=O)(=O)C1=CC=C(N)[N]1: CS(=O)(=O)c1ccc(N)[n-]1, 58.2
- COc1ccncc1[S]: COc1ccncc1[S-], 58.4
- CC(=O)[N]c1ccc(N=[N+]=[N-])cc1: CC(=O)[N-]c1ccc(N=[N+]=[N-])cc1, 64.7
- CC(C)(C)C[N]C(=O)C(N)Cc1ccccc1: CC(C)(C)C[N-]C(=O)C(N)Cc1ccccc1, 68.9
- [C]#Cc1cccc(F)c1: [C-]#Cc1cccc(F)c1, 77.9